## Effects of one substituent, computed (gas phase, 298.15 K, machine-learned potential, ±0.5 kcal/mol)

### Bond dissociation enthalpy

substituent: molecule | product | bond dissociation enthalpy (kcal/mol)
H: COC(=O)c1cccc(C)c1 | COC(=O)c1cc[c]c(C)c1 + [H] | 112.6
aminomethyl: COC(=O)c1cccc(CCN)c1 | COC(=O)c1cc[c]c(CCN)c1 + [H] | 112.7
propargyl: C#CCCc1cccc(C(=O)OC)c1 | C#CCCc1[c]ccc(C(=O)OC)c1 + [H] | 112.8
chloromethyl: COC(=O)c1cccc(CCCl)c1 | COC(=O)c1cc[c]c(CCCl)c1 + [H] | 112.8
hydroxy: COC(=O)c1cccc(CO)c1 | COC(=O)c1cc[c]c(CO)c1 + [H] | 113.0

H: CSC(C)CO | [CH2]C(C)SC + [OH] | 94.8
cyclobutyl: CSC(CO)CC1CCC1 | [CH2]C(CC1CCC1)SC + [OH] | 94.9
chloromethyl: CSC(CO)CCCl | [CH2]C(CCCl)SC + [OH] | 95.2
ethyl: CCCC(CO)SC | [CH2]C(CCC)SC + [OH] | 95.3
propynyl: CC#CCC(CO)SC | [CH2]C(CC#CC)SC + [OH] | 95.3

### Proton affinity

substituent: molecule | product | proton affinity (kcal/mol)
cyano: COC(C#N)(CC#N)OC | COC(C#N)(CC#N)[OH+]C | 176.1
trifluoromethyl: COC(C#N)(CC(F)(F)F)OC | COC(C#N)(CC(F)(F)F)[OH+]C | 181.9
H: COC(C)(C#N)OC | COC(C)(C#N)[OH+]C | 185.6
vinyl: C=CCC(C#N)(OC)OC | C=CCC(C#N)(OC)[OH+]C | 190.1
4-chlorophenyl: COC(C#N)(Cc1ccc(Cl)cc1)OC | COC(C#N)(Cc1ccc(Cl)cc1)[OH+]C | 190.2